**Conformers, computed (isolated molecules, atoms numbered as in the SMILES, hydrogens last, ±0.1 kcal/mol)**

CC#C[C@H](N)C(=O)NCC(C)(C)C

| conformer | shape | energy above the lowest (kcal/mol) |
| --- | --- | --- |
| 1 | C3-C4-N5-H18 -50°; C3-C4-C6-O7 157°; C4-C6-N8-C9 -179°; C6-N8-C9-C10 -101°; N8-C9-C10-C11 180° | 0.00 |
| 2 | C3-C4-N5-H18 159°; C3-C4-C6-O7 -83°; C4-C6-N8-C9 -173°; C6-N8-C9-C10 98°; N8-C9-C10-C11 -180° | 0.06 |
| 3 | C3-C4-N5-H18 38°; C3-C4-C6-O7 -82°; C4-C6-N8-C9 -178°; C6-N8-C9-C10 -104°; N8-C9-C10-C11 -61° | 0.64 |
| 4 | C3-C4-N5-H18 -171°; C3-C4-C6-O7 171°; C4-C6-N8-C9 -178°; C6-N8-C9-C10 103°; N8-C9-C10-C11 180° | 0.67 |
| 5 | C3-C4-N5-H18 75°; C3-C4-C6-O7 -40°; C4-C6-N8-C9 177°; C6-N8-C9-C10 -100°; N8-C9-C10-C11 -179°; hydrogen bond N8-H···N5 2.12 Å | 0.69 |

CC#C[C@H](N)C(=O)NCC(C)=O

| conformer | shape | energy above the lowest (kcal/mol) |
| --- | --- | --- |
| 1 | C3-C4-N5-H17 -41°; C3-C4-C6-O7 -42°; C4-C6-N8-C9 175°; C6-N8-C9-C10 -172°; N8-C9-C10-C11 -178° | 0.00 |
| 2 | C3-C4-N5-H17 158°; C3-C4-C6-O7 -80°; C4-C6-N8-C9 -177°; C6-N8-C9-C10 -178°; N8-C9-C10-C11 179° | 0.03 |
| 3 | C3-C4-N5-H17 37°; C3-C4-C6-O7 -79°; C4-C6-N8-C9 180°; C6-N8-C9-C10 -165°; N8-C9-C10-C11 178° | 0.06 |
| 4 | C3-C4-N5-H17 164°; C3-C4-C6-O7 -88°; C4-C6-N8-C9 165°; C6-N8-C9-C10 -76°; N8-C9-C10-C11 170°; hydrogen bond N8-H···N5 2.16 Å | 0.23 |
| 5 | C3-C4-N5-H17 40°; C3-C4-C6-O7 -81°; C4-C6-N8-C9 172°; C6-N8-C9-C10 -120°; N8-C9-C10-C11 177°; hydrogen bond N8-H···N5 2.14 Å | 0.42 |

CC#C[C@H](N)C(=O)NCC(F)F

| conformer | shape | energy above the lowest (kcal/mol) |
| --- | --- | --- |
| 1 | C3-C4-N5-H17 -166°; C3-C4-C6-O7 157°; C4-C6-N8-C9 -179°; C6-N8-C9-C10 -82°; N8-C9-C10-F11 -180° | 0.00 |
| 2 | C3-C4-N5-H17 38°; C3-C4-C6-O7 -78°; C4-C6-N8-C9 -175°; C6-N8-C9-C10 81°; N8-C9-C10-F11 65° | 0.14 |
| 3 | C3-C4-N5-H17 155°; C3-C4-C6-O7 -81°; C4-C6-N8-C9 -180°; C6-N8-C9-C10 -79°; N8-C9-C10-F11 -180° | 0.14 |
| 4 | C3-C4-N5-H17 -39°; C3-C4-C6-O7 -38°; C4-C6-N8-C9 179°; C6-N8-C9-C10 81°; N8-C9-C10-F11 63° | 0.17 |
| 5 | C3-C4-N5-H17 -53°; C3-C4-C6-O7 164°; C4-C6-N8-C9 -177°; C6-N8-C9-C10 86°; N8-C9-C10-F11 64° | 0.32 |

CC#C[C@H](N)C(=O)NCC1CCC1

| conformer | shape | energy above the lowest (kcal/mol) |
| --- | --- | --- |
| 1 | C3-C4-N5-H18 41°; C3-C4-C6-O7 -80°; C4-C6-N8-C9 -172°; C6-N8-C9-C10 80°; N8-C9-C10-C11 171° | 0.00 |
| 2 | C3-C4-N5-H18 76°; C3-C4-C6-O7 -39°; C4-C6-N8-C9 177°; C6-N8-C9-C10 99°; N8-C9-C10-C11 -53°; hydrogen bond N8-H···N5 2.12 Å | 0.14 |
| 3 | C3-C4-N5-H18 157°; C3-C4-C6-O7 -82°; C4-C6-N8-C9 -179°; C6-N8-C9-C10 -99°; N8-C9-C10-C11 -53° | 0.18 |
| 4 | C3-C4-N5-H18 -40°; C3-C4-C6-O7 -43°; C4-C6-N8-C9 176°; C6-N8-C9-C10 -98°; N8-C9-C10-C11 54°; hydrogen bond N8-H···N5 2.12 Å | 0.21 |
| 5 | C3-C4-N5-H18 -40°; C3-C4-C6-O7 -46°; C4-C6-N8-C9 173°; C6-N8-C9-C10 -84°; N8-C9-C10-C11 -172°; hydrogen bond N8-H···N5 2.13 Å | 0.25 |